## Bonds broken and formed, calculated (gas phase, 298.15 K, bond dissociation enthalpies in kJ/mol, from a machine-learned potential, ±1.8 kJ/mol)

PCCl + methane, C -> CCP + hydrogen chloride, Cl; broken C-Cl in PCCl 329, C-H in methane, C 438; formed C-C in CCP 357, Cl-H in hydrogen chloride, Cl 431; ΔH 767 - 788 = -21 kJ/mol

PCc1ccncc1 + methane, C -> methylphosphine, CP + Cc1ccncc1; broken P-C in PCc1ccncc1 252, C-H in methane, C 438; formed P-C in methylphosphine, CP 300, C-H in Cc1ccncc1 380; ΔH 690 - 680 = 10 kJ/mol

[SiH3]CP + water, O -> OPC[SiH3] + hydrogen, [H][H]; broken P-H in [SiH3]CP 336, O-H in water, O 496; formed P-O in OPC[SiH3] 390, H-H in hydrogen, [H][H] 435; ΔH 832 - 825 = 7 kJ/mol

[C-]#[N+]CC + water, O -> [C-]#[N+]CO + methane, C; broken C-C in [C-]#[N+]CC 357, O-H in water, O 496; formed C-O in [C-]#[N+]CO 371, C-H in methane, C 438; ΔH 853 - 809 = 44 kJ/mol

[C-]#[N+]CC#CC + bromine, BrBr -> [C-]#[N+]CBr + CC#CBr; broken C-C in [C-]#[N+]CC#CC 480, Br-Br in bromine, BrBr 192; formed C-Br in [C-]#[N+]CBr 249, C-Br in CC#CBr 400; ΔH 672 - 649 = 23 kJ/mol

[C-]#[N+]CC#N + hydrogen peroxide, OO -> N#CO + [C-]#[N+]CO; broken C-C in [C-]#[N+]CC#N 443, O-O in hydrogen peroxide, OO 210; formed C-O in N#CO 492, C-O in [C-]#[N+]CO 371; ΔH 653 - 863 = -210 kJ/mol

[C-]#[N+]CC(=C)C + hydrogen peroxide, OO -> [C-]#[N+]CO + C=C(C)O; broken C-C in [C-]#[N+]CC(=C)C 390, O-O in hydrogen peroxide, OO 210; formed C-O in [C-]#[N+]CO 371, C-O in C=C(C)O 459; ΔH 600 - 830 = -230 kJ/mol